Bond dissociation enthalpies of CC(=O)NCC=CS(C)(=O)=O, computed (gas phase, 298.15 K, machine-learned potential, ±0.5 kcal/mol)

bond: radicals formed; bond dissociation enthalpy (kcal/mol)
- C-S: CC(=O)NCC=C[S](=O)=O + [CH3] (methyl radical); 72.6
- C-H: CC(=O)N[CH]C=CS(C)(=O)=O + [H] (hydrogen atom); 79.3
- C-N: CC([NH])=O + [CH2]C=CS(C)(=O)=O; 81.6
- C-S: [CH]=CCNC(C)=O + C[S](=O)=O; 82.2
- C-C: [CH3] (methyl radical) + CS(=O)(=O)C=CCN[C]=O; 89.1
- C-C: [CH2]NC(C)=O + [CH]=CS(C)(=O)=O; 95.8
- C-N: C[C]=O (acetyl radical) + CS(=O)(=O)C=CC[NH]; 96.4
- C-H: [CH2]C(=O)NCC=CS(C)(=O)=O + [H] (hydrogen atom); 98.5
- C-H: [CH2]S(=O)(=O)C=CCNC(C)=O + [H] (hydrogen atom); 104.4
- C-H: CC(=O)NC[C]=CS(C)(=O)=O + [H] (hydrogen atom); 107.0
- N-H: CC(=O)[N]CC=CS(C)(=O)=O + [H] (hydrogen atom); 109.3
- C-H: CC(=O)NCC=[C]S(C)(=O)=O + [H] (hydrogen atom); 111.1